Bond dissociation enthalpy by substituent, computed (isolated molecules, 298.15 K, ±0.5 kcal/mol)

substituent: molecule | product | bond dissociation enthalpy (kcal/mol)
acetyl: COC(=O)CC(N)CC(C)=O | COC(=O)C[CH]N + [CH2]C(C)=O | 77.7
hydroxymethyl: COC(=O)CC(N)CCO | COC(=O)C[CH]N + [CH2]CO | 85.5
vinyl: C=CCC(N)CC(=O)OC | [CH2]C=C + COC(=O)C[CH]N | 68.6
acetoxy: COC(=O)CC(N)COC(C)=O | COC(=O)C[CH]N + [CH2]OC(C)=O | 82.5
methylsulfonyl: COC(=O)CC(N)CS(C)(=O)=O | COC(=O)C[CH]N + [CH2]S(C)(=O)=O | 86.5
fluoro: COC(=O)CC(N)CF | COC(=O)C[CH]N + [CH2]F | 85.5
hydroxy: COC(=O)CC(N)CO | COC(=O)C[CH]N + [CH2]O | 82.0
isopropyl: COC(=O)CC(N)CC(C)C | COC(=O)C[CH]N + [CH2]C(C)C | 82.0
ethyl: CCCC(N)CC(=O)OC | [CH2]CC + COC(=O)C[CH]N | 82.4
trifluoromethyl: COC(=O)CC(N)CC(F)(F)F | COC(=O)C[CH]N + [CH2]C(F)(F)F | 85.5
cyclopropyl: COC(=O)CC(N)CC1CC1 | COC(=O)C[CH]N + [CH2]C1CC1 | 79.8
cyano: COC(=O)CC(N)CC#N | COC(=O)C[CH]N + [CH2]C#N | 77.0